Geometry and vibrations (calculated, gas phase, Å, at the energy minimum)

**CN(C)[C@@H](N[S@](C)=O)C(=O)O, C5H12N2O3S**

Harmonic vibrations (cm^-1): 27, 58, 86, 96, 136, 190, 207, 237, 241, 250, 255, 344, 365, 379, 413, 436, 505, 557, 590, 645, 704, 716, 735, 842, 888, 945, 965, 996, 1061, 1076, 1118, 1130, 1142, 1182, 1194, 1240, 1309, 1332, 1339, 1372, 1400, 1443, 1450, 1459, 1465, 1472, 1492, 1507, 1515, 1532, 1806, 2961, 3003, 3018, 3054, 3079, 3085, 3118, 3134, 3163, 3169, 3513, 3760
Zero-point energy: 117.1 kcal/mol
Entropy at 298.15 K (vibrations below 60 cm^-1 counted as 60): 468.1 J/(mol K)
Rotational constants (GHz): 1.361, 0.711, 0.586

23
C5H12N2O3S
N 0.4844 -0.8182 -1.2976
H -1.5837 1.4862 1.8186
H 0.8938 2.4148 0.2223
H -0.8117 2.6299 -0.1999
C -2.0623 -1.3597 -1.4997
C 2.0509 -0.0515 0.3449
N -0.3444 0.6840 0.3644
H 0.2584 1.7641 -1.3088
H -2.1572 -0.8949 -0.5221
C -0.7092 0.8391 1.7615
C 0.5796 -0.3942 0.0905
H 0.3282 -1.2250 0.7601
C 0.0277 1.9396 -0.2602
O -0.4412 -3.0819 -0.4312
H -2.8107 -2.1357 -1.6402
H 3.1893 0.5850 1.6754
H 1.4096 -0.9792 -1.6819
H 0.0853 1.2752 2.3757
S -0.4734 -2.1763 -1.5966
H -0.9738 -0.1326 2.1766
O 2.9377 -0.1469 -0.4629
O 2.2461 0.3903 1.5973
H -2.1234 -0.6119 -2.2863

**CCOc1nnc(CNc2ncc[nH]2)c2cncnc12, C12H13N7O**

Harmonic vibrations (cm^-1): 22, 33, 66, 77, 95, 109, 124, 137, 151, 184, 229, 262, 272, 313, 332, 356, 390, 421, 461, 486, 518, 530, 544, 600, 617, 635, 671, 688, 700, 712, 724, 752, 774, 810, 819, 846, 847, 865, 919, 930, 943, 972, 1003, 1012, 1057, 1060, 1084, 1109, 1127, 1139, 1143, 1164, 1186, 1192, 1219, 1246, 1278, 1304, 1305, 1333, 1366, 1376, 1388, 1398, 1425, 1432, 1444, 1447, 1468, 1495, 1497, 1502, 1507, 1530, 1546, 1554, 1580, 1626, 1635, 1644, 3032, 3055, 3066, 3104, 3111, 3136, 3145, 3184, 3199, 3262, 3291, 3541, 3599
Zero-point energy: 162.2 kcal/mol
Entropy at 298.15 K (vibrations below 60 cm^-1 counted as 60): 549.9 J/(mol K)
Rotational constants (GHz): 0.510, 0.224, 0.170

33
C12H13N7O
N 2.3332 -0.5386 3.0755
N -0.7827 1.3852 -0.2747
C 2.7444 0.6961 2.6984
N -0.6188 -4.4044 -1.3825
H -2.3842 -1.8881 0.8313
H 0.8967 -1.9732 2.7977
H -1.5711 -1.3641 -1.4015
C -0.8473 -3.2588 -0.7930
C 0.0662 3.7857 -0.9546
H -0.5923 -3.8791 1.0596
H 0.0378 3.2358 -1.8942
N -0.5938 -3.0084 0.5524
C 0.3036 1.8133 0.3066
H -1.3785 -2.1399 2.2588
H -0.9587 3.9057 -0.6072
H -0.8848 -4.9751 -3.4341
C 1.0344 1.0377 1.2770
C -0.7086 -0.6035 0.9335
C -1.4099 -2.9162 -2.8871
H 0.2733 5.7315 -1.8035
C -1.3524 -1.9431 1.1882
C -0.9689 -4.1908 -2.7035
C 1.2266 -0.9808 2.5189
H 1.8109 4.9491 -1.4168
C 0.7879 5.1015 -1.0801
N -1.2920 0.1568 0.0482
N 2.1685 1.5062 1.8357
H -1.7695 -2.3871 -3.7493
H 3.6550 1.0474 3.1637
O 0.7955 3.0076 0.0137
C 0.5008 -0.2103 1.5867
N -1.3321 -2.3166 -1.6405
H 0.8110 5.6184 -0.1233